# Electron affinities of radicals, calculated (isolated molecules, 298.15 K, ±0.02 eV)

{"radical": "NC[CH]C(=O)CC=O", "anion": "NC[CH-]C(=O)CC=O", "electron_affinity_ev": 2.395}
{"radical": "NCCC(=O)[CH]C=O", "anion": "NCCC(=O)[CH-]C=O", "electron_affinity_ev": 3.019}